A distorted molecule: computed positions (Å) and forces (eV/Å, ±0.009); atoms in the order of the SMILES, hydrogens last

**CS(=O)(=O)c1cccc(B(O)O)c1**

Energy above the relaxed shape: 4.144 eV

atom x y z Fx Fy Fz
C1 -2.667 -0.252 -2.028 3.610 -5.816 1.316
S2 -1.016 0.338 -2.316 0.517 -1.764 -3.549
O3 -1.191 1.586 -3.040 0.493 -0.504 1.247
O4 -0.227 -0.730 -2.970 -1.303 1.584 1.152
C5 -0.335 0.506 -0.727 -0.797 4.360 1.074
C6 -0.551 1.873 -0.089 8.402 -14.190 7.811
C7 0.090 2.124 1.083 0.886 -1.889 2.286
C8 0.827 0.988 1.685 -0.198 0.000 1.283
C9 1.045 -0.319 1.103 -3.592 6.119 -2.769
B10 1.795 -1.310 1.784 4.951 -5.045 5.031
O11 2.348 -2.536 1.307 -1.712 2.048 -1.067
O12 2.206 -1.143 3.149 -2.694 3.268 -2.953
C13 0.458 -0.452 -0.207 0.407 0.558 2.170
H14 -3.187 -0.544 -2.912 -0.194 0.205 -0.566
H15 -2.413 -1.329 -1.327 -0.994 3.025 -2.120
H16 -3.076 0.389 -1.381 -2.127 2.481 2.096
H17 -0.913 2.462 -0.576 -7.877 11.884 -9.550
H18 -0.029 3.040 1.733 0.246 -1.022 -1.247
H19 1.172 1.130 2.768 -0.264 -0.190 -1.822
H20 2.086 -2.551 0.372 0.439 -0.651 0.305
H21 2.600 -1.884 3.489 1.519 -2.735 0.977
H22 0.590 -1.312 -0.763 0.281 -1.727 -1.106

Bond to hydrogen, length, relaxed length, force on H away from its neighbour:
C1–H14 1.066 1.088 0.508
C1–H15 1.310 1.087 -3.814
C1–H16 0.998 1.087 3.823
C6–H17 0.846 1.081 17.149
C7–H18 1.129 1.079 -1.572
C8–H19 1.145 1.081 -1.826
O11–H20 0.971 0.957 -0.402
O12–H21 0.905 0.959 3.266
C13–H22 1.033 1.083 2.070